Calculated proton affinities (isolated molecules, 298.15 K, ±0.6 kcal/mol)

O=C(C=CC1CC1)Cc1ccc(F)cc1

ion formed,atom,proton affinity (kcal/mol)
[OH+]=C(C=CC1CC1)Cc1ccc(F)cc1,O,212.1

N#CC(=O)C=CC(O)C=O

ion formed,atom,proton affinity (kcal/mol)
N#CC(=[OH+])C=CC(O)C=O,O,181.6
[NH+]#CC(=O)C=CC(O)C=O,N,179.2

CC(=O)Nc1cc(C(C)(C)C)no1

ion formed,atom,proton affinity (kcal/mol)
CC(=O)Nc1cc(C(C)(C)C)[nH+]o1,N,219.9
CC(=[OH+])Nc1cc(C(C)(C)C)no1,O,208.1